Calculated proton affinity by substituent (isolated molecules, 298.15 K, ±0.4 kcal/mol):

substituent: molecule | product | proton affinity (kcal/mol)
chloro: OC(=S)CCl | OC(=[SH+])CCl | 193.7
H: CC(O)=S | CC(O)=[SH+] | 195.4
isopropyl: CC(C)CC(O)=S | CC(C)CC(O)=[SH+] | 200.4
propynyl: CC#CCC(O)=S | CC#CCC(O)=[SH+] | 204.1
phenyl: OC(=S)Cc1ccccc1 | OC(=[SH+])Cc1ccccc1 | 204.6
hydroxymethyl: OCCC(O)=S | OCCC(O)=[SH+] | 206.7
2-oxopropyl: CC(=O)CCC(O)=S | CC(=O)CCC(O)=[SH+] | 214.3